Calculated positions (Å), displacements from the relaxed shape (Å), forces (eV/Å, ±0.009) and work on the way back, half of force times distance (eV), distorted molecules. Atoms in the order of the SMILES, hydrogens last

# CC#CCOC(=O)CCC(=O)O

Positions:
C1 -0.65 -4.45 -1.25
C2 -0.33 -3.43 -0.16
C3 -0.13 -2.59 0.58
C4 0.16 -1.53 1.63
O5 -0.61 -0.34 1.30
C6 0.00 0.48 0.35
O7 1.09 0.21 -0.22
C8 -0.82 1.67 0.05
C9 -0.12 2.73 -0.71
C10 0.93 3.27 0.14
O11 1.20 3.27 1.34
O12 1.75 4.11 -0.63
H13 0.05 -4.35 -2.10
H14 -1.72 -4.39 -1.63
H15 -0.46 -5.44 -0.80
H16 1.17 -1.30 1.64
H17 -0.15 -1.82 2.58
H18 -1.32 2.07 1.00
H19 -1.74 1.34 -0.56
H20 0.34 2.29 -1.62
H21 -0.76 3.53 -0.98
H22 2.46 4.47 -0.06

Displacements:
C1 -0.02 0.02 -0.04
C2 0.04 -0.01 0.07
C3 0.02 -0.03 0.00
C4 0.05 -0.02 0.07
O5 0.00 -0.04 0.04
C6 0.03 -0.01 0.01
O7 0.07 -0.04 -0.03
C8 0.07 -0.02 0.00
C9 0.00 -0.02 0.00
C10 -0.04 -0.07 0.00
O11 0.08 0.12 0.02
O12 -0.04 -0.03 -0.06
H13 0.05 0.00 -0.02
H14 -0.05 0.05 -0.10
H15 -0.02 0.01 -0.02
H16 -0.01 -0.01 0.03
H17 0.10 -0.01 0.03
H18 -0.04 0.00 0.01
H19 0.00 0.00 -0.02
H20 0.00 -0.05 -0.01
H21 0.01 -0.03 0.03
H22 0.01 0.00 -0.10

Forces:
C1 0.12 0.66 0.71
C2 -2.17 -6.64 -6.94
C3 1.92 6.58 6.68
C4 -1.93 -0.45 -3.30
O5 1.29 0.88 -0.95
C6 2.71 -2.12 -0.65
O7 -3.53 0.76 2.06
C8 -3.60 -0.09 0.41
C9 0.66 -1.66 -0.14
C10 4.15 3.67 1.57
O11 -1.66 -1.33 -1.66
O12 -0.46 -0.70 -0.14
H13 -0.51 0.14 0.49
H14 1.40 -0.03 0.66
H15 -0.38 0.15 -0.30
H16 2.03 0.46 -0.06
H17 -0.75 -0.55 1.60
H18 0.92 -0.53 -1.00
H19 1.30 0.08 0.78
H20 -0.17 0.48 0.53
H21 -0.62 0.69 -0.31
H22 -0.71 -0.42 -0.05

Work:
C1 0.01
C2 0.25
C3 0.08
C4 0.16
O5 0.04
C6 -0.05
O7 0.17
C8 0.13
C9 -0.02
C10 0.21
O11 0.16
O12 -0.02
H13 0.02
H14 0.07
H15 -0.01
H16 0.01
H17 0.01
H18 0.02
H19 0.01
H20 0.01
H21 0.02
H22 0.00

Sum of the work: 1.29 eV. Energy above the relaxed shape: 1.25 eV

# C[S@@](=O)[C@@H]1C=CCC[C@@H]1c1ccc([N+](=O)[O-])cc1

Positions:
C1 -0.34 0.52 3.60
S2 -0.78 0.25 1.84
O3 -1.52 1.56 1.48
C4 0.90 0.36 1.14
C5 1.80 1.54 1.68
C6 2.09 2.62 1.01
C7 1.72 2.85 -0.43
C8 0.57 1.81 -0.89
C9 0.88 0.47 -0.40
C10 -0.05 -0.60 -0.89
C11 -1.36 -0.38 -1.31
C12 -2.16 -1.36 -1.85
C13 -1.70 -2.69 -1.88
N14 -2.61 -3.70 -2.38
O15 -2.01 -4.90 -2.49
O16 -3.72 -3.37 -2.70
C17 -0.38 -2.93 -1.57
C18 0.44 -1.94 -1.09
H19 -1.29 0.28 4.05
H20 0.03 1.53 3.72
H21 0.40 -0.32 3.92
H22 1.40 -0.54 1.50
H23 2.17 1.48 2.73
H24 2.66 3.44 1.42
H25 2.55 2.63 -1.02
H26 1.36 3.88 -0.61
H27 0.50 1.79 -1.96
H28 -0.31 2.14 -0.50
H29 1.85 0.14 -0.65
H30 -1.80 0.67 -1.18
H31 -3.19 -1.20 -2.07
H32 -0.03 -3.95 -1.65
H33 1.47 -2.21 -0.80

Displacements:
C1 0.01 0.01 0.02
S2 -0.01 -0.08 -0.01
O3 -0.03 -0.02 0.01
C4 -0.04 -0.05 -0.03
C5 0.04 0.00 -0.03
C6 0.00 0.01 0.03
C7 0.03 0.04 0.01
C8 -0.02 -0.03 -0.02
C9 -0.02 0.04 -0.03
C10 -0.03 0.04 0.04
C11 -0.02 -0.01 -0.04
C12 0.01 0.02 -0.10
C13 -0.05 -0.03 0.01
N14 -0.10 0.03 0.01
O15 0.03 -0.05 -0.02
O16 -0.06 0.06 0.00
C17 -0.05 0.03 -0.01
C18 -0.03 0.00 -0.01
H19 -0.01 -0.08 -0.08
H20 0.00 0.02 -0.03
H21 0.02 -0.07 0.05
H22 0.05 0.01 0.00
H23 0.07 0.02 0.00
H24 -0.05 0.07 -0.02
H25 -0.02 -0.06 0.06
H26 0.00 0.04 -0.02
H27 0.00 -0.04 0.00
H28 0.05 -0.04 -0.04
H29 -0.06 -0.04 0.04
H30 -0.05 0.05 -0.04
H31 0.00 -0.01 -0.05
H32 -0.06 0.02 0.03
H33 -0.03 -0.06 0.03

Forces:
C1 1.02 -2.57 -0.69
S2 -0.48 2.71 0.27
O3 1.00 -2.08 0.29
C4 1.61 2.36 0.75
C5 -1.34 -2.41 2.03
C6 0.31 2.03 -1.68
C7 -2.93 -1.23 0.25
C8 3.04 2.08 -0.12
C9 -1.02 -2.17 1.52
C10 0.68 -2.31 -1.43
C11 -0.69 2.85 0.39
C12 -0.08 -1.80 0.72
C13 -0.69 2.25 -0.47
N14 3.78 -3.20 -0.11
O15 -2.90 3.47 0.14
O16 -0.53 -0.77 -0.15
C17 0.33 -1.39 0.26
C18 0.31 1.54 0.83
H19 -0.27 0.43 0.63
H20 -0.09 0.09 0.14
H21 -1.06 1.60 -0.49
H22 -0.14 -0.50 -0.26
H23 -0.40 -0.16 -0.87
H24 0.12 -0.34 0.36
H25 1.48 0.08 -1.03
H26 0.30 -0.42 0.09
H27 0.02 0.10 -0.74
H28 -2.36 0.86 0.96
H29 1.29 -0.14 -0.70
H30 0.65 -1.64 -0.27
H31 -0.43 0.38 -0.31
H32 0.16 -0.04 -0.05
H33 -0.68 0.31 -0.29

Work:
C1 0.01
S2 0.11
O3 -0.01
C4 0.10
C5 0.06
C6 0.02
C7 0.07
C8 0.06
C9 0.06
C10 0.09
C11 0.02
C12 0.05
C13 0.02
N14 0.24
O15 0.13
O16 0.01
C17 0.03
C18 0.01
H19 0.04
H20 0.00
H21 0.08
H22 0.01
H23 0.02
H24 0.02
H25 0.05
H26 0.01
H27 0.00
H28 0.10
H29 0.05
H30 0.05
H31 -0.01
H32 0.01
H33 0.00

Sum of the work: 1.48 eV. Energy above the relaxed shape: 1.55 eV

# CC(C)(C)N[C@@H](CC#N)C(=O)O

Positions:
C1 -1.03 0.76 -1.42
C2 -0.45 -0.44 -0.89
C3 -1.36 -1.67 -1.03
C4 0.88 -0.82 -1.66
N5 -0.27 -0.40 0.49
C6 0.76 0.58 0.85
C7 0.40 1.45 2.11
C8 -0.92 1.97 2.02
N9 -1.89 2.48 1.65
C10 2.04 -0.08 1.26
O11 3.00 0.60 1.58
O12 2.17 -1.24 1.50
H13 -0.30 1.75 -1.35
H14 -1.44 0.55 -2.67
H15 -2.02 0.83 -0.84
H16 -0.86 -2.69 -0.68
H17 -1.70 -1.85 -2.16
H18 -2.35 -1.55 -0.74
H19 1.28 -1.83 -1.31
H20 0.74 -0.95 -2.66
H21 1.50 0.04 -1.51
H22 -1.13 -0.15 0.98
H23 0.91 1.34 0.16
H24 0.92 2.15 2.47
H25 0.08 0.68 3.07
H26 1.13 -1.58 1.24

Displacements:
C1 0.05 0.03 0.11
C2 -0.01 0.09 0.05
C3 0.04 0.03 0.07
C4 0.01 0.02 -0.01
N5 -0.07 -0.01 -0.03
C6 0.01 -0.05 -0.08
C7 0.14 0.07 -0.07
C8 0.07 -0.11 0.11
N9 0.11 -0.11 0.00
C10 -0.06 -0.08 -0.04
O11 -0.08 -0.06 0.09
O12 0.12 0.08 0.07
H13 0.12 0.16 0.10
H14 -0.15 -0.03 -0.08
H15 0.00 -0.13 0.18
H16 0.10 -0.07 0.01
H17 -0.06 0.02 -0.01
H18 -0.01 -0.04 -0.17
H19 -0.04 -0.08 -0.06
H20 0.06 0.03 0.05
H21 -0.09 0.07 0.04
H22 -0.03 0.09 0.02
H23 -0.04 -0.02 0.01
H24 -0.10 0.06 -0.02
H25 -0.02 0.00 0.07
H26 0.00 -0.02 0.05

Forces:
C1 -2.57 2.73 -3.39
C2 0.65 -4.54 -2.35
C3 0.86 -2.49 -3.98
C4 -0.37 -0.72 3.47
N5 2.31 1.26 2.91
C6 -0.82 -0.03 2.81
C7 -6.33 -8.93 0.84
C8 -0.49 1.04 -1.71
N9 -0.98 0.12 0.26
C10 2.48 8.32 0.14
O11 0.46 2.33 -0.68
O12 -5.44 -10.58 -0.29
H13 -2.27 -2.51 -0.35
H14 1.56 0.97 3.66
H15 1.32 0.97 -0.90
H16 -1.21 2.43 -0.52
H17 1.52 0.23 1.76
H18 -1.52 0.34 1.93
H19 -0.14 1.63 0.03
H20 -0.85 -0.01 -2.52
H21 1.18 -0.04 0.00
H22 -0.18 -0.18 -0.23
H23 0.65 0.83 -1.79
H24 5.30 5.00 2.30
H25 1.83 1.55 -2.15
H26 3.04 0.30 0.73

Work:
C1 0.21
C2 0.27
C3 0.16
C4 0.03
N5 0.13
C6 0.12
C7 0.79
C8 0.17
N9 0.06
C10 0.41
O11 0.12
O12 0.76
H13 0.35
H14 0.28
H15 0.14
H16 0.15
H17 0.05
H18 0.16
H19 0.06
H20 0.09
H21 0.05
H22 0.01
H23 0.03
H24 0.14
H25 0.09
H26 -0.02

Sum of the work: 4.81 eV. Energy above the relaxed shape: 5.03 eV

# Cc1ccc(C(C)(C)C)cc1

Positions:
C1 -0.44 -3.82 -1.54
C2 -0.29 -2.43 -1.00
C3 0.95 -1.95 -0.56
C4 1.08 -0.68 -0.03
C5 -0.01 0.19 0.07
C6 0.19 1.73 0.70
C7 1.20 2.36 -0.20
C8 0.68 1.48 2.09
C9 -1.13 2.38 0.65
C10 -1.24 -0.29 -0.39
C11 -1.38 -1.57 -0.91
H12 -0.68 -4.52 -0.74
H13 0.49 -4.17 -2.01
H14 -1.23 -3.87 -2.28
H15 1.82 -2.60 -0.62
H16 2.06 -0.35 0.30
H17 0.87 2.43 -1.23
H18 1.33 3.36 0.20
H19 2.17 1.86 -0.18
H20 0.81 2.47 2.52
H21 1.64 0.96 2.13
H22 -0.03 0.92 2.70
H23 -1.53 2.52 -0.35
H24 -0.94 3.37 1.07
H25 -1.89 1.90 1.27
H26 -2.12 0.34 -0.34
H27 -2.35 -1.90 -1.25

Displacements:
C1 0.00 0.00 0.00
C2 0.00 0.00 0.00
C3 0.00 0.00 0.00
C4 0.00 0.00 0.00
C5 0.00 0.00 0.00
C6 0.02 0.14 0.06
C7 0.00 0.00 0.00
C8 0.00 0.00 0.00
C9 0.00 0.00 0.00
C10 0.00 0.00 0.00
C11 0.00 0.00 0.00
H12 0.00 0.00 0.00
H13 0.00 0.00 0.00
H14 0.00 0.00 0.00
H15 0.00 0.00 0.00
H16 0.00 0.00 0.00
H17 0.00 0.00 0.00
H18 0.00 0.00 0.00
H19 0.00 0.00 0.00
H20 0.00 0.00 0.00
H21 0.00 0.00 0.00
H22 0.00 0.00 0.00
H23 0.00 0.00 0.00
H24 0.00 0.00 0.00
H25 0.00 0.00 0.00
H26 0.00 0.00 0.00
H27 0.00 0.00 0.00

Forces:
C1 0.01 -0.02 0.01
C2 0.02 0.01 0.02
C3 -0.02 -0.04 -0.03
C4 -0.04 0.20 0.07
C5 0.17 1.39 0.57
C6 -0.55 -5.57 -2.24
C7 0.50 1.20 0.09
C8 0.30 0.88 0.88
C9 -0.49 1.34 0.40
C10 0.06 0.17 0.07
C11 0.00 -0.01 -0.02
H12 0.00 0.00 -0.01
H13 -0.01 0.00 0.00
H14 0.00 0.00 0.00
H15 0.00 0.00 0.01
H16 0.02 -0.01 0.01
H17 -0.14 -0.05 0.09
H18 0.37 0.31 -0.27
H19 -0.12 -0.06 0.11
H20 0.19 0.01 0.51
H21 -0.05 0.04 -0.16
H22 -0.08 0.04 -0.14
H23 0.16 -0.07 0.01
H24 -0.46 0.31 0.02
H25 0.15 -0.07 0.01
H26 -0.01 -0.01 0.00
H27 -0.01 -0.01 0.00

Work:
C1 0.00
C2 0.00
C3 0.00
C4 0.00
C5 0.00
C6 0.46
C7 0.00
C8 0.00
C9 0.00
C10 0.00
C11 0.00
H12 0.00
H13 0.00
H14 0.00
H15 0.00
H16 0.00
H17 0.00
H18 0.00
H19 0.00
H20 0.00
H21 0.00
H22 0.00
H23 0.00
H24 0.00
H25 0.00
H26 0.00
H27 0.00

Sum of the work: 0.46 eV. Energy above the relaxed shape: 0.49 eV